Calculated positions (Å), relaxed molecules. Atoms in the order of the SMILES, hydrogens last

**C=C(CO/C=C\S(C)(=O)=O)C(F)F**

Angles: C1–C2–C3 124°, C1–C2–C11 121°, C3–C2–C11 115°, C2–C3–O4 112°, C3–O4–C5 115°, O4–C5–C6 123°, C5–C6–S7 123°, C6–S7–C8 105°, C6–S7–O9 106°, C6–S7–O10 109°, C8–S7–O9 108°, C8–S7–O10 108°, O9–S7–O10 120°, C2–C11–F12 110°, C2–C11–F13 110°, F12–C11–F13 106°

23
C=C(CO/C=C\S(C)(=O)=O)C(F)F
C -1.781 -0.022 1.172
C -0.931 -0.943 1.619
C 0.285 -1.405 0.864
O 0.576 -0.551 -0.237
C 1.202 0.593 0.089
C 1.197 1.666 -0.706
S 0.225 1.787 -2.157
C 0.872 0.547 -3.232
O 0.507 3.071 -2.727
O -1.129 1.426 -1.845
C -1.143 -1.591 2.945
F -1.170 -2.947 2.809
F -0.097 -1.317 3.777
H -1.647 0.466 0.216
H -2.638 0.258 1.770
H 0.121 -2.394 0.441
H 1.149 -1.459 1.532
H 1.750 0.588 1.027
H 1.767 2.546 -0.458
H 0.261 0.587 -4.132
H 0.777 -0.418 -2.744
H 1.906 0.786 -3.460
H -2.061 -1.275 3.436

**C/C=N\Cc1ccc(Cl)cc1**

Angles: C1–C2–N3 127°, C2–N3–C4 117°, N3–C4–C5 112°, C4–C5–C6 119°, C4–C5–C11 122°, C6–C5–C11 119°, C5–C6–C7 121°, C6–C7–C8 119°, C7–C8–Cl9 119°, C7–C8–C10 121°, Cl9–C8–C10 120°, C8–C10–C11 119°, C5–C11–C10 121°

21
C/C=N\Cc1ccc(Cl)cc1
C -1.539 -2.830 -1.746
C -1.608 -2.455 -0.293
N -1.014 -1.480 0.266
C -0.185 -0.633 -0.576
C 0.364 0.556 0.175
C 0.871 1.642 -0.537
C 1.417 2.738 0.118
C 1.451 2.744 1.506
Cl 2.124 4.109 2.335
C 0.949 1.677 2.236
C 0.407 0.585 1.566
H -2.136 -3.714 -1.951
H -1.902 -2.014 -2.373
H -0.508 -3.028 -2.043
H -2.224 -3.074 0.355
H -0.746 -0.276 -1.445
H 0.652 -1.221 -0.971
H 0.838 1.637 -1.619
H 1.806 3.581 -0.434
H 0.983 1.703 3.315
H 0.001 -0.247 2.120

**COC(=O)/C(C)=C\c1ccc(N)cc1**

Angles: C1–O2–C3 114°, O2–C3–O4 123°, O2–C3–C5 113°, O4–C3–C5 124°, C3–C5–C6 114°, C3–C5–C7 123°, C6–C5–C7 123°, C5–C7–C8 128°, C7–C8–C9 120°, C7–C8–C14 123°, C9–C8–C14 118°, C8–C9–C10 121°, C9–C10–C11 120°, C10–C11–N12 121°, C10–C11–C13 119°, N12–C11–C13 121°, C11–C13–C14 121°, C8–C14–C13 121°

27
COC(=O)/C(C)=C\c1ccc(N)cc1
C 0.650 2.873 -1.139
O 0.295 1.524 -1.454
C -1.022 1.309 -1.570
O -1.849 2.189 -1.513
C -1.348 -0.121 -1.831
C -2.256 -0.341 -3.004
C -0.911 -1.121 -1.050
C -0.129 -1.024 0.188
C 0.795 -2.025 0.499
C 1.560 -1.971 1.654
C 1.405 -0.916 2.554
N 2.208 -0.827 3.693
C 0.463 0.074 2.267
C -0.292 0.015 1.107
H 0.238 3.152 -0.171
H 1.733 2.889 -1.111
H 0.270 3.554 -1.897
H -1.815 0.056 -3.920
H -3.200 0.181 -2.850
H -2.454 -1.401 -3.142
H -1.185 -2.128 -1.351
H 0.926 -2.855 -0.184
H 2.281 -2.751 1.862
H 2.557 -1.711 4.023
H 1.802 -0.292 4.442
H 0.314 0.888 2.967
H -1.039 0.778 0.929

**O=C(Cc1ccc(F)cc1)B(O)O**

Angles: O1–C2–C3 121°, O1–C2–B11 117°, C3–C2–B11 122°, C2–C3–C4 108°, C3–C4–C5 121°, C3–C4–C10 120°, C5–C4–C10 119°, C4–C5–C6 121°, C5–C6–C7 118°, C6–C7–F8 119°, C6–C7–C9 122°, F8–C7–C9 119°, C7–C9–C10 118°, C4–C10–C9 121°, C2–B11–O12 120°, C2–B11–O13 118°, O12–B11–O13 122°

21
O=C(Cc1ccc(F)cc1)B(O)O
O -2.405 1.501 0.704
C -1.722 1.074 -0.216
C -0.319 1.584 -0.455
C 0.659 0.578 0.108
C 1.309 -0.338 -0.715
C 2.184 -1.280 -0.184
C 2.388 -1.292 1.183
F 3.234 -2.196 1.705
C 1.753 -0.405 2.033
C 0.882 0.528 1.485
B -2.367 -0.085 -1.127
O -1.705 -0.532 -2.221
O -3.584 -0.552 -0.776
H -0.213 2.548 0.040
H -0.152 1.700 -1.526
H 1.127 -0.319 -1.780
H 2.701 -1.992 -0.810
H 1.941 -0.451 3.095
H 0.369 1.226 2.133
H -2.196 -1.209 -2.693
H -3.884 -0.088 0.014

**[N-]=[N+]=NCCC1CCC1**

Angles: N1–N2–N3 174°, N2–N3–C4 114°, N3–C4–C5 113°, C4–C5–C6 113°, C5–C6–C7 119°, C5–C6–C9 119°, C7–C6–C9 88°, C6–C7–C8 88°, C7–C8–C9 88°, C6–C9–C8 88°

20
[N-]=[N+]=NCCC1CCC1
N -1.917 0.799 -3.526
N -1.021 1.088 -2.891
N -0.097 1.524 -2.204
C 0.889 0.496 -1.806
C 0.288 -0.608 -0.951
C -0.291 -0.092 0.347
C 0.668 0.526 1.392
C -0.191 -0.133 2.495
C -0.728 -1.109 1.425
H 1.362 0.083 -2.700
H 1.647 1.040 -1.247
H -0.478 -1.140 -1.523
H 1.077 -1.334 -0.734
H -1.105 0.606 0.148
H 0.784 1.607 1.407
H 1.652 0.059 1.333
H 0.321 -0.552 3.357
H -0.972 0.543 2.839
H -1.777 -1.395 1.466
H -0.114 -2.010 1.373

**CC(=O)OC/C=C/c1ccco1**

Angles: C1–C2–O3 125°, C1–C2–O4 111°, O3–C2–O4 124°, C2–O4–C5 115°, O4–C5–C6 111°, C5–C6–C7 122°, C6–C7–C8 125°, C7–C8–C9 132°, C7–C8–O12 118°, C9–C8–O12 110°, C8–C9–C10 107°, C9–C10–C11 106°, C10–C11–O12 111°, C8–O12–C11 107°

22
CC(=O)OC/C=C/c1ccco1
C -2.002 2.289 -2.666
C -1.185 1.068 -2.366
O -0.001 0.956 -2.558
O -1.954 0.095 -1.842
C -1.246 -1.095 -1.431
C -0.681 -0.929 -0.062
C 0.637 -0.859 0.163
C 1.246 -0.704 1.460
C 2.551 -0.621 1.845
C 2.547 -0.474 3.266
C 1.244 -0.478 3.637
O 0.434 -0.617 2.554
H -2.300 2.752 -1.726
H -2.906 2.015 -3.203
H -1.409 2.987 -3.245
H -2.002 -1.875 -1.457
H -0.464 -1.313 -2.154
H -1.379 -0.848 0.762
H 1.326 -0.911 -0.671
H 3.402 -0.659 1.188
H 3.395 -0.381 3.921
H 0.748 -0.396 4.585